# Reaction energies (calculated, isolated molecules, 298.15 K, machine-learned potential, ±0.7 kcal/mol)

reaction: type, heat of reaction (kcal/mol)
CSCNC(=O)C(N)C(C)C + O → CC(C)C(N)C(=O)O + CSCN: hydrolysis of the C(=O)-N bond, 8.0
CSCNC(=O)C(N)C(C)C + ClCl → CC(C)C(N)C(=O)NCSCCl + Cl: chlorination of a saturated carbon, -24.8
CSCNC(=O)C(N)C(C)C + C → CCC + CSCNC(=O)C(C)N: exchange of groups with methane, 4.0
CSCNC(=O)C(N)C(C)C + ClCl → CSCNC(=O)C(N)(Cl)C(C)C + Cl: chlorination of a saturated carbon, -31.3
CSCNC(=O)C(N)C(C)C + C → CC(C)C(C)N + CSCNC=O: exchange of groups with methane, 11.4
CSCNC(=O)C(N)C(C)C + OO → CC(C)C(N)C(=O)NCS(C)=O + O: oxidation of the sulfur atom with hydrogen peroxide, -52.8
CSCNC(=O)C(N)C(F)(F)F + C → CC(N)C(F)(F)F + CSCNC=O: exchange of groups with methane, 4.7
CSCNC(=O)C(N)C(F)(F)F + O → CSCN + NC(C(=O)O)C(F)(F)F: hydrolysis of the C(=O)-N bond, 8.4
CSCNC(=O)C(N)C(F)(F)F + OO → CS(=O)CNC(=O)C(N)C(F)(F)F + O: oxidation of the sulfur atom with hydrogen peroxide, -52.8
CSCNC(=O)C(N)C(F)(F)F + C → CC(F)(F)F + CSCNC(=O)CN: exchange of groups with methane, -1.0
CSCNC(=O)C(N)C(F)(F)F + ClCl → CSC(Cl)NC(=O)C(N)C(F)(F)F + Cl: chlorination of a saturated carbon, -27.2
CSCNC(=O)C(N)C(F)(F)F + ClCl → NC(C(=O)NCSCCl)C(F)(F)F + Cl: chlorination of a saturated carbon, -27.8
CSCNC(=O)C(N)C(N)=O + ClCl → CSCNC(=O)C(N)(Cl)C(N)=O + Cl: chlorination of a saturated carbon, -27.6
CSCNC(=O)C(N)C(N)=O + ClCl → NC(=O)C(N)C(=O)NCSCCl + Cl: chlorination of a saturated carbon, -27.1
CSCNC(=O)C(N)C(N)=O + C → CC(N)C(N)=O + CSCNC=O: exchange of groups with methane, 13.3
CSCNC(=O)C(N)C(N)=O + C → CSCNC(C)=O + NCC(N)=O: exchange of groups with methane, 9.9
CSCNC(=O)C(N)C(N)=O + O → CSCNC(=O)C(N)C(=O)O + N: hydrolysis of the C(=O)-N bond, 3.7
CSCNC(=O)C(N)C(N)=O + OO → CS(=O)CNC(=O)C(N)C(N)=O + O: oxidation of the sulfur atom with hydrogen peroxide, -51.8
CSCNC(=O)C(N)C(N)=O + O → CSCN + NC(=O)C(N)C(=O)O: hydrolysis of the C(=O)-N bond, 8.6
CSCNC(=O)C(N)C1CO1 + C → CC(N)C1CO1 + CSCNC=O: exchange of groups with methane, 10.3
CSCNC(=O)C(N)C1CO1 + OO → CS(=O)CNC(=O)C(N)C1CO1 + O: oxidation of the sulfur atom with hydrogen peroxide, -51.2
CSCNC(=O)C(N)C1CO1 + ClCl → CSCNC(=O)C(N)C1OC1Cl + Cl: chlorination of a saturated carbon, -27.3
CSCNC(=O)C(N)C1CO1 + C → CSCNC(C)=O + NCC1CO1: exchange of groups with methane, 7.4
CSCNC(=O)C(N)C1CO1 + ClCl → CSCNC(=O)C(N)C1(Cl)CO1 + Cl: chlorination of a saturated carbon, -31.0
CSCNC(=O)C(N)C1CO1 + O → CSCN + NC(C(=O)O)C1CO1: hydrolysis of the C(=O)-N bond, 9.0
CSCNC(=O)C(N)C1CO1 + O → CSCNC(=O)C(N)C(O)CO: opening of the epoxide with water, -21.5